Conformers of NCc1cnco1 (computed, gas phase, atoms numbered as in the SMILES, hydrogens last, from a machine-learned potential, ±0.4 kJ/mol):

conformer: shape | energy above the lowest (kJ/mol)
1: H8-N1-C2-C3 61°; N1-C2-C3-C4 114° | 0.0
2: H8-N1-C2-C3 67°; N1-C2-C3-C4 -113° | 5.3

13
NCc1cnco1 conformer 1, 0.0 kJ/mol
N -1.771 1.336 -0.038
C -0.804 0.737 0.879
C 0.243 -0.105 0.241
C 1.584 -0.024 0.095
N 2.041 -1.113 -0.645
C 0.969 -1.778 -0.902
O -0.169 -1.245 -0.404
H -2.277 0.608 -0.525
H -1.286 1.872 -0.745
H -1.355 0.143 1.608
H -0.302 1.532 1.429
H 2.254 0.731 0.466
H 0.872 -2.693 -1.458

13
NCc1cnco1 conformer 2, 5.3 kJ/mol
N 0.483 -2.037 -0.132
C -0.166 -1.063 0.743
C -0.165 0.284 0.125
C 0.447 1.453 0.418
N 0.098 2.412 -0.529
C -0.690 1.777 -1.326
O -0.908 0.484 -1.008
H 1.469 -1.827 -0.216
H 0.407 -2.965 0.262
H -1.195 -1.385 0.900
H 0.300 -0.960 1.729
H 1.107 1.676 1.236
H -1.187 2.151 -2.203